# Effects of one substituent (calculated, isolated molecules, 298.15 K, ±0.5 kcal/mol)

## Bond dissociation enthalpy

substituent	molecule	product	bond dissociation enthalpy (kcal/mol)
dihydroxyboryl	C=CS(=O)(=O)CCB(O)O	C=CS(=O)(=O)[CH]CB(O)O + [H]	93.9
silyl	C=CS(=O)(=O)CC[SiH3]	C=CS(=O)(=O)[CH]C[SiH3] + [H]	97.4
dimethylphosphino	C=CS(=O)(=O)CCP(C)C	C=CS(=O)(=O)[CH]CP(C)C + [H]	97.7
methylthio	C=CS(=O)(=O)CCSC	C=CS(=O)(=O)[CH]CSC + [H]	98.1
methylsulfonyl	C=CS(=O)(=O)CCS(C)(=O)=O	C=CS(=O)(=O)[CH]CS(C)(=O)=O + [H]	98.3
tert-butyl	C=CS(=O)(=O)CCC(C)(C)C	C=CS(=O)(=O)[CH]CC(C)(C)C + [H]	98.8
isopropenyl	C=CS(=O)(=O)CCC(=C)C	C=CS(=O)(=O)[CH]CC(=C)C + [H]	99.4
methylsulfinyl	C=CS(=O)(=O)CCS(C)=O	C=CS(=O)(=O)[CH]CS(C)=O + [H]	99.5
2-oxopropyl	C=CS(=O)(=O)CCCC(C)=O	C=CS(=O)(=O)[CH]CCC(C)=O + [H]	99.6
4-methoxyphenyl	C=CS(=O)(=O)CCc1ccc(OC)cc1	C=CS(=O)(=O)[CH]Cc1ccc(OC)cc1 + [H]	99.7
hydroxymethyl	C=CS(=O)(=O)CCCO	C=CS(=O)(=O)[CH]CCO + [H]	99.7
4-methylphenyl	C=CS(=O)(=O)CCc1ccc(C)cc1	C=CS(=O)(=O)[CH]Cc1ccc(C)cc1 + [H]	99.7
4-fluorophenyl	C=CS(=O)(=O)CCc1ccc(F)cc1	C=CS(=O)(=O)[CH]Cc1ccc(F)cc1 + [H]	99.8
phenyl	C=CS(=O)(=O)CCc1ccccc1	C=CS(=O)(=O)[CH]Cc1ccccc1 + [H]	99.8
4-chlorophenyl	C=CS(=O)(=O)CCc1ccc(Cl)cc1	C=CS(=O)(=O)[CH]Cc1ccc(Cl)cc1 + [H]	99.8
4-nitrophenyl	C=CS(=O)(=O)CCc1ccc([N+](=O)[O-])cc1	C=CS(=O)(=O)[CH]Cc1ccc([N+](=O)[O-])cc1 + [H]	99.8
methyl	C=CS(=O)(=O)CCC	C=CS(=O)(=O)[CH]CC + [H]	99.8
4-pyridyl	C=CS(=O)(=O)CCc1ccncc1	C=CS(=O)(=O)[CH]Cc1ccncc1 + [H]	99.8
ethyl	C=CS(=O)(=O)CCCC	C=CS(=O)(=O)[CH]CCC + [H]	99.9
H	C=CS(=O)(=O)CC	C=CS(=O)(=O)[CH]C + [H]	99.9
cyclopropyl	C=CS(=O)(=O)CCC1CC1	C=CS(=O)(=O)[CH]CC1CC1 + [H]	100.1
chloro	C=CS(=O)(=O)CCCl	C=CS(=O)(=O)[CH]CCl + [H]	100.1
cyclobutyl	C=CS(=O)(=O)CCC1CCC1	C=CS(=O)(=O)[CH]CC1CCC1 + [H]	100.1
propargyl	C#CCCCS(=O)(=O)C=C	C#CCC[CH]S(=O)(=O)C=C + [H]	100.2
methoxymethyl	C=CS(=O)(=O)CCCOC	C=CS(=O)(=O)[CH]CCOC + [H]	100.3
methoxycarbonyl	C=CS(=O)(=O)CCC(=O)OC	C=CS(=O)(=O)[CH]CC(=O)OC + [H]	100.3
carboxymethyl	C=CS(=O)(=O)CCCC(=O)O	C=CS(=O)(=O)[CH]CCC(=O)O + [H]	100.3
fluoromethyl	C=CS(=O)(=O)CCCF	C=CS(=O)(=O)[CH]CCF + [H]	100.4
chloromethyl	C=CS(=O)(=O)CCCCl	C=CS(=O)(=O)[CH]CCCl + [H]	100.4
difluoromethyl	C=CS(=O)(=O)CCC(F)F	C=CS(=O)(=O)[CH]CC(F)F + [H]	100.4
2-furyl	C=CS(=O)(=O)CCc1ccco1	C=CS(=O)(=O)[CH]Cc1ccco1 + [H]	100.7
trifluoromethyl	C=CS(=O)(=O)CCC(F)(F)F	C=CS(=O)(=O)[CH]CC(F)(F)F + [H]	100.7
dimethylamino	C=CS(=O)(=O)CCN(C)C	C=CS(=O)(=O)[CH]CN(C)C + [H]	100.8
ethynyl	C#CCCS(=O)(=O)C=C	C#CC[CH]S(=O)(=O)C=C + [H]	100.9
cyanomethyl	C=CS(=O)(=O)CCCC#N	C=CS(=O)(=O)[CH]CCC#N + [H]	101.2
acetamido	C=CS(=O)(=O)CCNC(C)=O	C=CS(=O)(=O)[CH]CNC(C)=O + [H]	101.3
cyano	C=CS(=O)(=O)CCC#N	C=CS(=O)(=O)[CH]CC#N + [H]	101.5
nitro	C=CS(=O)(=O)CC[N+](=O)[O-]	C=CS(=O)(=O)[CH]C[N+](=O)[O-] + [H]	102.0
fluoro	C=CS(=O)(=O)CCF	C=CS(=O)(=O)[CH]CF + [H]	102.6
trifluoromethoxy	C=CS(=O)(=O)CCOC(F)(F)F	C=CS(=O)(=O)[CH]COC(F)(F)F + [H]	102.8

substituent	molecule	product	bond dissociation enthalpy (kcal/mol)
vinyl	C=CC(CN)CS(C)(=O)=O	C=C[CH]CS(C)(=O)=O + [CH2]N	66.1
isopropenyl	C=C(C)C(CN)CS(C)(=O)=O	C=C(C)[CH]CS(C)(=O)=O + [CH2]N	67.7
methylthio	CSC(CN)CS(C)(=O)=O	CS[CH]CS(C)(=O)=O + [CH2]N	73.5
hydroxy	CS(=O)(=O)CC(O)CN	CS(=O)(=O)C[CH]O + [CH2]N	79.1
aminomethyl	CS(=O)(=O)CC(CN)CN	CS(=O)(=O)C[CH]CN + [CH2]N	79.5
cyclobutyl	CS(=O)(=O)CC(CN)C1CCC1	CS(=O)(=O)C[CH]C1CCC1 + [CH2]N	79.7
methyl	CC(CN)CS(C)(=O)=O	C[CH]CS(C)(=O)=O + [CH2]N	80.6
methylsulfonyl	CS(=O)(=O)CC(CN)S(C)(=O)=O	CS(=O)(=O)[CH]CS(C)(=O)=O + [CH2]N	82.4
H	CS(=O)(=O)CCCN	[CH2]CS(C)(=O)=O + [CH2]N	82.7

## Deprotonation enthalpy

substituent	molecule	product	deprotonation enthalpy (kcal/mol)
nitro	O=[N+]([O-])c1c[nH]c2cc(O)ccc12	O=[N+]([O-])c1c[n-]c2cc(O)ccc12	327.7
methylsulfonyl	CS(=O)(=O)c1c[nH]c2cc(O)ccc12	CS(=O)(=O)c1c[n-]c2cc(O)ccc12	331.5
cyano	N#Cc1c[nH]c2cc(O)ccc12	N#Cc1c[n-]c2cc(O)ccc12	332.1
formyl	O=Cc1c[nH]c2cc(O)ccc12	O=Cc1c[n-]c2cc(O)ccc12	333.8
carboxy	O=C(O)c1c[nH]c2cc(O)ccc12	O=C(O)c1c[n-]c2cc(O)ccc12	336.3
acetyl	CC(=O)c1c[nH]c2cc(O)ccc12	CC(=O)c1c[n-]c2cc(O)ccc12	336.5
trifluoromethyl	Oc1ccc2c(C(F)(F)F)c[nH]c2c1	Oc1ccc2c(C(F)(F)F)c[n-]c2c1	337.2
carbamoyl	NC(=O)c1c[nH]c2cc(O)ccc12	NC(=O)c1c[n-]c2cc(O)ccc12	337.6
methoxycarbonyl	COC(=O)c1c[nH]c2cc(O)ccc12	COC(=O)c1c[n-]c2cc(O)ccc12	337.8
acetamido	CC(=O)Nc1c[nH]c2cc(O)ccc12	CC(=O)Nc1c[n-]c2cc(O)ccc12	340.7
ethynyl	C#Cc1c[nH]c2cc(O)ccc12	C#Cc1c[n-]c2cc(O)ccc12	340.9
bromo	Oc1ccc2c(Br)c[nH]c2c1	Oc1ccc2c(Br)c[n-]c2c1	341.2
chloro	Oc1ccc2c(Cl)c[nH]c2c1	Oc1ccc2c(Cl)c[n-]c2c1	342.1
mercapto	Oc1ccc2c(S)c[nH]c2c1	Oc1ccc2c(S)c[n-]c2c1	342.3
phenyl	Oc1ccc2c(-c3ccccc3)c[nH]c2c1	Oc1ccc2c(-c3ccccc3)c[n-]c2c1	342.6
methylthio	CSc1c[nH]c2cc(O)ccc12	CSc1c[n-]c2cc(O)ccc12	342.7
acetoxy	CC(=O)Oc1c[nH]c2cc(O)ccc12	CC(=O)Oc1c[n-]c2cc(O)ccc12	343.1
vinyl	C=Cc1c[nH]c2cc(O)ccc12	C=Cc1c[n-]c2cc(O)ccc12	343.2
hydroxymethyl	OCc1c[nH]c2cc(O)ccc12	OCc1c[n-]c2cc(O)ccc12	344.2
fluoro	Oc1ccc2c(F)c[nH]c2c1	Oc1ccc2c(F)c[n-]c2c1	345.3
aminomethyl	NCc1c[nH]c2cc(O)ccc12	NCc1c[n-]c2cc(O)ccc12	346.6
benzyl	Oc1ccc2c(Cc3ccccc3)c[nH]c2c1	Oc1ccc2c(Cc3ccccc3)c[n-]c2c1	346.9
tert-butyl	CC(C)(C)c1c[nH]c2cc(O)ccc12	CC(C)(C)c1c[n-]c2cc(O)ccc12	348.8
isopropyl	CC(C)c1c[nH]c2cc(O)ccc12	CC(C)c1c[n-]c2cc(O)ccc12	349.0
cyclopropyl	Oc1ccc2c(C3CC3)c[nH]c2c1	Oc1ccc2c(C3CC3)c[n-]c2c1	349.0
hydroxy	Oc1ccc2c(O)c[nH]c2c1	Oc1ccc2c(O)c[n-]c2c1	349.1
H	Oc1ccc2cc[nH]c2c1	Oc1ccc2cc[n-]c2c1	349.5
dimethylamino	CN(C)c1c[nH]c2cc(O)ccc12	CN(C)c1c[n-]c2cc(O)ccc12	349.8
ethyl	CCc1c[nH]c2cc(O)ccc12	CCc1c[n-]c2cc(O)ccc12	349.8
methoxy	COc1c[nH]c2cc(O)ccc12	COc1c[n-]c2cc(O)ccc12	350.1
methyl	Cc1c[nH]c2cc(O)ccc12	Cc1c[n-]c2cc(O)ccc12	350.6
amino	Nc1c[nH]c2cc(O)ccc12	Nc1c[n-]c2cc(O)ccc12	352.0